Reaction energies, computed (gas phase, 298.15 K, ±0.5 to 1.1 kcal/mol)

| reaction | reaction enthalpy (kcal/mol) |
| --- | --- |
| NCC(N)(Cl)CS + Cl (hydrogen chloride) = NCC(N)CS + ClCl (chlorine) | 33.7 |
| NCC(N)C(S)Cl + Cl (hydrogen chloride) = NCC(N)CS + ClCl (chlorine) | 29.9 |
| CCN (ethylamine) + NCCS = NCC(N)CS + C (methane) | -6.8 |
| CCS + NCCN = NCC(N)CS + C (methane) | -6.8 |
| COCC(O)C(Cl)OP(=O)(O)O + Cl (hydrogen chloride) = COCC(O)COP(=O)(O)O + ClCl (chlorine) | 28.1 |
| CCOP(=O)(O)O + COCCO = COCC(O)COP(=O)(O)O + C (methane) | -9.1 |
| COCC(O)CO + O=P(O)(O)O (phosphoric acid) = COCC(O)COP(=O)(O)O + O (water) | -4.8 |
| COCC(C)O + COP(=O)(O)O (methyl phosphate) = COCC(O)COP(=O)(O)O + C (methane) | -8.0 |
| COCC(=O)COP(=O)(O)O + [H][H] (hydrogen) = COCC(O)COP(=O)(O)O | -18.7 |
| COCC=COP(=O)(O)O + O (water) = COCC(O)COP(=O)(O)O | -12.1 |
| COC=CCOP(=O)(O)O + O (water) = COCC(O)COP(=O)(O)O | -11.5 |
| O=P(O)(O)OCC(O)COCCl + Cl (hydrogen chloride) = COCC(O)COP(=O)(O)O + ClCl (chlorine) | 30.0 |
| CS(=O)(=O)c1ccc(Cc2ccccc2)c(Cl)c1 + Cl (hydrogen chloride) = CS(=O)(=O)c1ccc(Cc2ccccc2)cc1 + ClCl (chlorine) | 29.2 |
| CS(=O)(=O)c1ccc(Cc2ccc([N+](=O)[O-])cc2)cc1 + O (water) = CS(=O)(=O)c1ccc(Cc2ccccc2)cc1 + O[N+](=O)[O-] (nitric acid) | 30.3 |
| O=S(=O)(CCl)c1ccc(Cc2ccccc2)cc1 + Cl (hydrogen chloride) = CS(=O)(=O)c1ccc(Cc2ccccc2)cc1 + ClCl (chlorine) | 23.3 |
| Cc1ccc(S(C)(=O)=O)cc1 + Cc1ccccc1 (toluene) = CS(=O)(=O)c1ccc(Cc2ccccc2)cc1 + C (methane) | -2.4 |
| CS(=O)(=O)c1ccc(Cc2ccccc2)cc1Cl + Cl (hydrogen chloride) = CS(=O)(=O)c1ccc(Cc2ccccc2)cc1 + ClCl (chlorine) | 25.8 |
| CS(=O)(=O)c1ccc(Cc2ccccc2)cc1[N+](=O)[O-] + O (water) = CS(=O)(=O)c1ccc(Cc2ccccc2)cc1 + O[N+](=O)[O-] (nitric acid) | 23.2 |
| CS(=O)(=O)c1ccc(C(Cl)c2ccccc2)cc1 + Cl (hydrogen chloride) = CS(=O)(=O)c1ccc(Cc2ccccc2)cc1 + ClCl (chlorine) | 27.5 |
| C=CCOC(C=C)CO + Cl (hydrogen chloride) = C=CCOC(C=C)CCl + O (water) | -3.9 |
| C=CC(CCl)OCCC = C=CCOC(C=C)CCl + [H][H] (hydrogen) | 31.1 |
| C=CC(CCl)OCC(C)Cl = C=CCOC(C=C)CCl + Cl (hydrogen chloride) | 18.3 |
| C=C (ethylene) + C=CC(CCl)OCC = C=CCOC(C=C)CCl + C (methane) | -4.0 |
| C=CC (propene) + C=CCOCCCl = C=CCOC(C=C)CCl + C (methane) | -5.3 |
| C=CCOC(CC)CCl = C=CCOC(C=C)CCl + [H][H] (hydrogen) | 30.2 |
| C=CC(CCl)OCCCO = C=CCOC(C=C)CCl + O (water) | 10.8 |
| C=CCOC(=C)C=C + Cl (hydrogen chloride) = C=CCOC(C=C)CCl | -6.2 |
| CC (ethane) + CC(=O)NC1CCN(NC=O)CC1 = CC(=O)NC1CCN(NC(C)=O)CC1 + C (methane) | -9.1 |
| CC(=O)NC1CCN(NC(=O)CCl)CC1 + Cl (hydrogen chloride) = CC(=O)NC1CCN(NC(C)=O)CC1 + ClCl (chlorine) | 26.1 |
| CC(=O)NN1CCC(N)CC1 + CC(=O)O (acetic acid) = CC(=O)NC1CCN(NC(C)=O)CC1 + O (water) | -4.8 |
| CC(=O)NC1CCN(N)CC1 + CC(=O)O (acetic acid) = CC(=O)NC1CCN(NC(C)=O)CC1 + O (water) | -3.2 |
| CC(=O)NN1CCC(NC(=O)CCl)CC1 + Cl (hydrogen chloride) = CC(=O)NC1CCN(NC(C)=O)CC1 + ClCl (chlorine) | 27.7 |
| CC (ethane) + CC(=O)NN1CCC(NC=O)CC1 = CC(=O)NC1CCN(NC(C)=O)CC1 + C (methane) | -8.4 |
| CC(C)(CCl)c1cccc(NCF)c1 + Cl (hydrogen chloride) = CC(C)(C)c1cccc(NCF)c1 + ClCl (chlorine) | 28.6 |
| CC(C)(C)c1cc(NCF)ccc1[N+](=O)[O-] + O (water) = CC(C)(C)c1cccc(NCF)c1 + O[N+](=O)[O-] (nitric acid) | 24.2 |
| CC(C)C (isobutane) + Cc1cccc(NCF)c1 = CC(C)(C)c1cccc(NCF)c1 + C (methane) | -3.1 |
| CC(C)(C)c1ccc(Cl)c(NCF)c1 + Cl (hydrogen chloride) = CC(C)(C)c1cccc(NCF)c1 + ClCl (chlorine) | 30.4 |
| CC(C)(C)c1cccc(NCF)c1Cl + Cl (hydrogen chloride) = CC(C)(C)c1cccc(NCF)c1 + ClCl (chlorine) | 26.1 |
| CC(C)(C)c1cccc(NC(F)Cl)c1 + Cl (hydrogen chloride) = CC(C)(C)c1cccc(NCF)c1 + ClCl (chlorine) | 28.9 |
| CC(C)(C)c1ccc([N+](=O)[O-])c(NCF)c1 + O (water) = CC(C)(C)c1cccc(NCF)c1 + O[N+](=O)[O-] (nitric acid) | 32.0 |
| O=[N+]([O-])c1nnsc1Cl + Cl (hydrogen chloride) = O=[N+]([O-])c1csnn1 + ClCl (chlorine) | 19.5 |
| Nc1csnn1 + 2 O (water) = O=[N+]([O-])c1csnn1 + 3 [H][H] (hydrogen) | 118.3 |
| O=[N+]([O-])c1nnsc1[N+](=O)[O-] + O (water) = O=[N+]([O-])c1csnn1 + O[N+](=O)[O-] (nitric acid) | 11.1 |
| N#CCc1ncccc1CCl + Cl (hydrogen chloride) = Cc1cccnc1CC#N + ClCl (chlorine) | 26.5 |
| Cc1cc(Cl)cnc1CC#N + Cl (hydrogen chloride) = Cc1cccnc1CC#N + ClCl (chlorine) | 28.2 |
| Cc1ccc(Cl)nc1CC#N + Cl (hydrogen chloride) = Cc1cccnc1CC#N + ClCl (chlorine) | 30.2 |
| Cc1cccnc1CC(N)=O = Cc1cccnc1CC#N + O (water) | 20.1 |
| Cc1cc([N+](=O)[O-])cnc1CC#N + O (water) = Cc1cccnc1CC#N + O[N+](=O)[O-] (nitric acid) | 27.6 |
| Cc1c([N+](=O)[O-])ccnc1CC#N + O (water) = Cc1cccnc1CC#N + O[N+](=O)[O-] (nitric acid) | 24.5 |
| Cc1cccnc1C(Cl)C#N + Cl (hydrogen chloride) = Cc1cccnc1CC#N + ClCl (chlorine) | 22.6 |
| C#N (hydrogen cyanide) + CCc1ncccc1C = Cc1cccnc1CC#N + C (methane) | -9.0 |
| Nc1ccc(CC(O)(Cl)CS)cc1 = Nc1ccc(C=C(O)CS)cc1 + Cl (hydrogen chloride) | 15.0 |
| Nc1ccc(CC(O)CS)cc1 = Nc1ccc(C=C(O)CS)cc1 + [H][H] (hydrogen) | 23.1 |
| Nc1ccc(C=C(O)C(S)Cl)cc1 + Cl (hydrogen chloride) = Nc1ccc(C=C(O)CS)cc1 + ClCl (chlorine) | 25.7 |
| Nc1ccc(C(Br)C(O)CS)cc1 = Nc1ccc(C=C(O)CS)cc1 + Br (hydrogen bromide) | 10.5 |
| Nc1ccc(CC(O)(Br)CS)cc1 = Nc1ccc(C=C(O)CS)cc1 + Br (hydrogen bromide) | 15.7 |
| CC(O)=Cc1ccc(N)cc1 + CS (methanethiol) = Nc1ccc(C=C(O)CS)cc1 + C (methane) | -3.6 |
| Nc1ccc(C=C(O)CS)c(Cl)c1 + Cl (hydrogen chloride) = Nc1ccc(C=C(O)CS)cc1 + ClCl (chlorine) | 29.5 |
| Nc1ccc(C=C(O)CS)c([N+](=O)[O-])c1 + O (water) = Nc1ccc(C=C(O)CS)cc1 + O[N+](=O)[O-] (nitric acid) | 28.0 |
| N (ammonia) + O=C(O)C1=CCCC1CF = NC(=O)C1=CCCC1CF + O (water) | -0.7 |
| NC(=O)C1(Br)C(Br)CCC1CF = NC(=O)C1=CCCC1CF + BrBr (bromine) | 24.0 |
| NC(=O)C1C(O)CCC1CF = NC(=O)C1=CCCC1CF + O (water) | 11.7 |
| NC(=O)C1=CCCC1(Cl)CF + Cl (hydrogen chloride) = NC(=O)C1=CCCC1CF + ClCl (chlorine) | 30.7 |
| NC(=O)C1=CC(Cl)CC1CF + Cl (hydrogen chloride) = NC(=O)C1=CCCC1CF + ClCl (chlorine) | 30.3 |
| NC(=O)C1(Cl)CCCC1CF = NC(=O)C1=CCCC1CF + Cl (hydrogen chloride) | 11.8 |
| CC1CCC=C1C(N)=O + CF (fluoromethane) = NC(=O)C1=CCCC1CF + C (methane) | -6.5 |
| NC(=O)C1(Br)CCCC1CF = NC(=O)C1=CCCC1CF + Br (hydrogen bromide) | 13.1 |
| CCC(Cl)CCC(N)=O = CCC=CCC(N)=O + Cl (hydrogen chloride) | 17.4 |
| CCC(Br)C(Br)CC(N)=O = CCC=CCC(N)=O + BrBr (bromine) | 30.0 |
| CCC1CC=CCC1CC(N)=O = CCC=CCC(N)=O + C=CC=C (1,3-butadiene) | 38.4 |
| CCC(O)CCC(N)=O = CCC=CCC(N)=O + O (water) | 12.2 |
| CCC(Br)CCC(N)=O = CCC=CCC(N)=O + Br (hydrogen bromide) | 18.0 |
| CC(Cl)C=CCC(N)=O + Cl (hydrogen chloride) = CCC=CCC(N)=O + ClCl (chlorine) | 31.3 |
| CCCC(Br)CC(N)=O = CCC=CCC(N)=O + Br (hydrogen bromide) | 17.3 |
| CCCC(Cl)CC(N)=O = CCC=CCC(N)=O + Cl (hydrogen chloride) | 15.2 |
| Cc1ccc(S(=O)(=O)c2cccc(N)n2)cc1CCO = C=Cc1cc(S(=O)(=O)c2cccc(N)n2)ccc1C + O (water) | 11.8 |
| C=C (ethylene) + Cc1ccc(S(=O)(=O)c2cccc(N)n2)cc1C = C=Cc1cc(S(=O)(=O)c2cccc(N)n2)ccc1C + C (methane) | -5.8 |
| Cc1ccc(S(=O)(=O)c2cccc(N)n2)cc1CCBr = C=Cc1cc(S(=O)(=O)c2cccc(N)n2)ccc1C + Br (hydrogen bromide) | 16.7 |
| Cc1ccc(S(=O)(=O)c2cccc(N)n2)cc1C(C)Cl = C=Cc1cc(S(=O)(=O)c2cccc(N)n2)ccc1C + Cl (hydrogen chloride) | 14.6 |
| C=Cc1cc(S(=O)(=O)c2ccc([N+](=O)[O-])c(N)n2)ccc1C + O (water) = C=Cc1cc(S(=O)(=O)c2cccc(N)n2)ccc1C + O[N+](=O)[O-] (nitric acid) | 29.5 |
| CCc1cc(S(=O)(=O)c2cccc(N)n2)ccc1C = C=Cc1cc(S(=O)(=O)c2cccc(N)n2)ccc1C + [H][H] (hydrogen) | 28.6 |
| C=Cc1cc(S(=O)(=O)c2cccc(N)n2)ccc1CCl + Cl (hydrogen chloride) = C=Cc1cc(S(=O)(=O)c2cccc(N)n2)ccc1C + ClCl (chlorine) | 26.7 |
| C=Cc1cc(S(=O)(=O)c2cccc(N)n2)cc([N+](=O)[O-])c1C + O (water) = C=Cc1cc(S(=O)(=O)c2cccc(N)n2)ccc1C + O[N+](=O)[O-] (nitric acid) | 26.1 |